# Calculated reaction enthalpies from bond strengths (gas phase, 298.15 K, bond dissociation enthalpies in kJ/mol, machine-learned potential, ±2 kJ/mol)

CC1CCC(C(=O)O)C(C)C1 + [H][H] -> CC1CCCC(C)C1 + O=CO; broken C-C in CC1CCC(C(=O)O)C(C)C1 385.9, H-H in [H][H] 435.4; formed C-H in CC1CCCC(C)C1 415.4, C-H in O=CO 411.6; ΔH 821.3 - 827.0 = -5.7 kJ/mol